Isomers, computed (isolated molecules, 298.15 K):

C9H9BrO2 (±0.02 eV)

isomer,enthalpy above the lowest of these (eV)
O=CC[C@@H](Br)Oc1ccccc1,1.227
O=C(O)[C@@H](Br)Cc1ccccc1,0.000

C6H5FO2S (±0.02 eV)

isomer,enthalpy above the lowest of these (eV)
COC(=O)c1cscc1F,0.000
CC(=O)Oc1ccc(F)s1,0.334
COC(=O)c1ccc(F)s1,0.044
CC(=O)Oc1cscc1F,0.071

C7H8O5 (±0.01 eV)

isomer,enthalpy above the lowest of these (eV)
C=C(CO/C=C/C(=O)O)C(=O)O,0.000
C=C(CO/C=C\C(=O)O)C(=O)O,0.137

C11H13ClN4O3S (±0.04 eV)

isomer,enthalpy above the lowest of these (eV)
CC(C)(C)c1cnc(C(=O)S)n1[C@@H](Cl)Oc1ncno1,0.158
CCOc1[nH]ncc1NS(=O)(=O)c1nc(Cl)ccc1C,0.000
O=C(c1nc(/C=N\O)sc1Cl)[C@@]12NCCC[C@@H]1OCN2,1.137

C9H11NO5S (±0.03 eV)

isomer,enthalpy above the lowest of these (eV)
CC(=O)OCNS(=O)(=O)c1cccc(O)c1,0.287
O=C(O)CNS(=O)(=O)c1cccc(CO)c1,0.357
O=C(O)c1cccc(S(=O)(=O)NCCO)c1,0.302
CC(=O)Oc1cccc(S(=O)(=O)NCO)c1,0.589
COC(=O)c1cccc(S(=O)(=O)NCO)c1,0.566
C[S@@](=O)C(O)(O)Cc1ccc([N+](=O)[O-])cc1,3.525
COCNS(=O)(=O)c1cccc(C(=O)O)c1,0.636
O=C(COS(=O)(=O)O)NCc1ccccc1,0.000
COC(=O)CNS(=O)(=O)c1cccc(O)c1,0.620
COc1cccc(S(=O)(=O)NCC(=O)O)c1,0.669

C8H14OS (±0.009 eV)

isomer,enthalpy above the lowest of these (eV)
CO[C@@]12CCC[C@H]1SCC2,0.351
CO[C@@]12CCC[C@@H]1SCC2,0.000